Geometry and vibrations (calculated, isolated molecules, Å, at the energy minimum):

C1CC[C@]23CCCS[C@H]2SCN[C@H]3C1, C11H19NS2

Frequencies (harmonic, cm-1): 107, 118, 143, 165, 189, 250, 275, 296, 309, 322, 339, 360, 374, 414, 418, 470, 499, 529, 581, 594, 674, 688, 710, 738, 792, 801, 816, 841, 860, 878, 904, 920, 942, 971, 979, 998, 1014, 1063, 1075, 1081, 1110, 1111, 1119, 1156, 1167, 1175, 1196, 1204, 1222, 1235, 1261, 1276, 1292, 1308, 1313, 1318, 1326, 1345, 1368, 1372, 1379, 1389, 1391, 1400, 1404, 1468, 1474, 1479, 1487, 1495, 1495, 1504, 1508, 1516, 2981, 3006, 3020, 3030, 3032, 3033, 3034, 3041, 3049, 3053, 3075, 3078, 3081, 3088, 3099, 3104, 3112, 3119, 3522
Zero-point energy: 183.4 kcal/mol
Entropy at 298.15 K (vibrations below 60 cm^-1 counted as 60): 451.2 J/(mol K)
Rotational constants (GHz): 0.774, 0.559, 0.399

33
C1CC[C@]23CCCS[C@H]2SCN[C@H]3C1
H -3.545 -0.123 -0.211
C -2.997 -0.093 -1.153
S -2.288 1.557 -1.370
H -0.214 -1.873 -0.125
C 0.922 0.371 1.034
C -0.100 0.286 -0.138
H 2.339 -0.512 -2.504
H 1.199 1.391 -1.441
H -1.459 -1.190 -2.173
H 0.051 0.395 -2.299
C -1.056 1.498 -0.048
H -3.712 -0.203 -1.967
H 2.686 -0.560 1.774
C 1.792 -0.665 -1.573
S -1.949 1.625 1.532
H 1.329 -1.653 -1.646
H 0.093 2.399 2.536
C 2.751 -0.630 -0.389
H 1.552 -1.689 1.062
H 3.318 0.305 -0.423
H -1.417 -1.083 0.875
H -0.134 -0.505 2.551
H -2.432 -2.152 -1.073
H 1.418 1.346 0.929
N 0.359 0.362 2.377
C 0.716 0.407 -1.438
H 3.476 -1.441 -0.456
H -0.471 2.413 -0.179
C -0.497 1.487 2.634
H -0.895 1.441 3.646
C 2.002 -0.700 0.936
C -0.898 -1.026 -0.086
C -1.939 -1.184 -1.193

C1CC[C@]23CCN[C@H]2SN[C@@H]3C1, C9H16N2S

Frequencies (harmonic, cm-1): 67, 136, 200, 219, 227, 272, 315, 368, 383, 397, 455, 500, 536, 559, 583, 665, 705, 737, 747, 812, 835, 864, 885, 902, 920, 946, 959, 977, 1004, 1021, 1035, 1058, 1079, 1095, 1109, 1141, 1165, 1182, 1198, 1217, 1221, 1239, 1272, 1296, 1308, 1314, 1320, 1345, 1352, 1372, 1381, 1387, 1392, 1400, 1427, 1444, 1481, 1490, 1494, 1497, 1509, 1530, 2990, 3004, 3017, 3024, 3031, 3047, 3051, 3064, 3071, 3079, 3081, 3090, 3094, 3106, 3485, 3548
Zero-point energy: 156.9 kcal/mol
Entropy at 298.15 K (vibrations below 60 cm^-1 counted as 60): 409.8 J/(mol K)
Rotational constants (GHz): 1.269, 0.804, 0.632

28
C1CC[C@]23CCN[C@H]2SN[C@@H]3C1
C 0.760 -1.649 -0.778
H 1.661 2.822 0.220
H 1.772 -1.558 -1.169
C -0.181 -2.374 1.258
H -2.403 1.690 -0.638
C 1.353 0.727 -0.174
H -0.752 3.452 0.032
C -1.486 1.436 -0.106
H -1.247 -2.458 1.016
C -1.069 0.026 -0.510
C 0.884 2.071 0.367
C -0.404 2.485 -0.333
N -1.097 -0.171 -1.959
H 1.557 0.838 -1.245
H -0.209 2.609 -1.402
H -1.802 -0.679 -0.111
H -0.523 -0.361 2.043
H -0.508 0.520 -2.412
H 0.019 -2.992 2.132
C 0.330 -0.392 0.018
H 2.295 0.421 0.287
H 0.708 2.000 1.444
H -1.731 1.420 0.959
S -0.402 -1.721 -2.217
H 0.403 -3.623 -0.296
C 0.209 -0.916 1.457
N 0.691 -2.764 0.151
H 1.173 -0.860 1.963

C1CC[C@]23CCN[C@@H]2SN[C@H]3C1, C9H16N2S

Frequencies (harmonic, cm-1): 126, 164, 176, 191, 256, 293, 321, 355, 390, 414, 482, 514, 532, 567, 619, 637, 689, 727, 804, 812, 832, 847, 884, 911, 913, 928, 945, 970, 987, 993, 1064, 1072, 1082, 1101, 1121, 1138, 1164, 1181, 1190, 1226, 1236, 1255, 1269, 1285, 1311, 1315, 1322, 1345, 1355, 1365, 1374, 1378, 1398, 1408, 1445, 1488, 1497, 1500, 1508, 1514, 1518, 1530, 2886, 3024, 3032, 3041, 3043, 3046, 3050, 3064, 3076, 3085, 3096, 3097, 3101, 3134, 3453, 3526
Zero-point energy: 157.2 kcal/mol
Entropy at 298.15 K (vibrations below 60 cm^-1 counted as 60): 403.2 J/(mol K)
Rotational constants (GHz): 1.137, 0.874, 0.607

28
C1CC[C@]23CCN[C@@H]2SN[C@H]3C1
H -1.407 -0.201 -2.797
H 3.399 0.225 0.384
C -0.371 -1.078 -1.057
C 0.187 1.285 -0.632
H 1.937 0.348 -1.467
C -0.410 0.031 0.013
H -3.460 -0.118 -1.044
C -1.658 -0.724 -1.876
H -1.052 -1.320 2.397
H -2.206 -1.630 -2.140
C 2.393 0.569 0.625
H 0.509 -1.062 -1.694
C 1.616 -0.519 1.399
H 2.034 -0.630 2.400
N -2.495 0.182 -1.009
C 1.719 1.066 -0.674
H -0.180 1.450 -1.645
N -0.800 -0.335 2.439
H -0.072 2.169 -0.047
H 0.329 1.089 1.651
H -2.055 -1.165 0.521
H 1.667 -1.488 0.897
H 2.207 1.993 -0.977
C 0.209 0.027 1.423
S -2.191 0.591 1.942
H -0.450 -2.072 -0.617
C -1.907 -0.099 0.278
H 2.508 1.416 1.306

C1CC[C@]23CCN[C@@H]2SN[C@@H]3C1, C9H16N2S

Frequencies (harmonic, cm-1): 108, 137, 176, 186, 212, 272, 294, 352, 362, 416, 455, 482, 527, 544, 632, 672, 687, 740, 787, 820, 848, 874, 882, 900, 919, 927, 941, 966, 993, 1010, 1038, 1052, 1065, 1093, 1111, 1140, 1159, 1183, 1190, 1203, 1245, 1253, 1275, 1288, 1299, 1324, 1331, 1352, 1355, 1365, 1374, 1386, 1387, 1399, 1426, 1457, 1482, 1490, 1496, 1498, 1506, 1518, 2987, 3006, 3016, 3021, 3034, 3044, 3052, 3070, 3071, 3077, 3087, 3094, 3103, 3122, 3504, 3520
Zero-point energy: 156.8 kcal/mol
Entropy at 298.15 K (vibrations below 60 cm^-1 counted as 60): 409.3 J/(mol K)
Rotational constants (GHz): 1.186, 0.869, 0.637

28
C1CC[C@]23CCN[C@@H]2SN[C@@H]3C1
H -0.023 -2.536 -2.621
C -0.803 1.935 1.409
N 1.963 0.739 0.950
H 1.934 -1.060 -1.293
H 1.495 1.225 -1.080
C -0.712 -0.519 0.908
H -1.573 -0.381 -1.580
N 0.726 -2.593 -0.644
C 0.210 -0.287 -0.298
H -0.115 -0.689 1.805
H -0.477 2.496 -0.644
H -1.253 -2.754 -1.385
C -1.626 0.682 1.140
H -2.293 0.477 1.977
C 0.969 1.019 -0.140
C 0.119 2.225 0.232
H -2.261 0.846 0.263
S 2.365 -0.979 1.042
H 0.286 -2.899 0.216
H 0.771 3.074 0.449
C -0.522 -0.665 -1.583
H -0.202 1.786 2.308
C 1.347 -1.309 -0.402
H -0.049 -0.204 -2.451
C -0.334 -2.222 -1.627
H -1.455 2.792 1.586
H -1.313 -1.416 0.743
H 2.826 1.217 0.722

C1CC[C@]23CCNC[C@H]2CC[C@H]3C1, C12H21N

Frequencies (harmonic, cm-1): 79, 134, 182, 214, 240, 263, 313, 339, 353, 390, 430, 452, 480, 492, 505, 577, 585, 642, 723, 781, 796, 822, 853, 862, 875, 908, 914, 947, 952, 972, 987, 1004, 1030, 1044, 1061, 1080, 1084, 1106, 1107, 1126, 1142, 1164, 1170, 1187, 1219, 1222, 1235, 1259, 1269, 1286, 1291, 1299, 1309, 1318, 1323, 1341, 1348, 1352, 1368, 1374, 1381, 1382, 1395, 1416, 1422, 1475, 1488, 1491, 1497, 1501, 1507, 1512, 1515, 1520, 1534, 2928, 2958, 2977, 3014, 3016, 3029, 3031, 3040, 3042, 3046, 3051, 3061, 3067, 3070, 3078, 3080, 3084, 3090, 3100, 3108, 3549
Zero-point energy: 199.6 kcal/mol
Entropy at 298.15 K (vibrations below 60 cm^-1 counted as 60): 418.8 J/(mol K)
Rotational constants (GHz): 1.207, 0.792, 0.584

34
C1CC[C@]23CCNC[C@H]2CC[C@H]3C1
H 1.798 -1.292 -0.724
H -0.187 0.808 3.122
H 1.810 0.414 -2.349
H -0.506 0.387 -1.917
H -2.370 0.736 2.180
H -0.130 -1.701 -2.210
H -1.503 -3.074 0.134
H 3.218 1.845 -0.819
H 0.331 -3.198 -1.442
C 1.811 1.770 0.663
H -0.986 -1.150 1.526
H 2.588 2.025 1.383
H -0.437 1.740 -0.820
H 1.397 2.121 -2.209
H -0.130 2.336 2.266
C -0.099 -2.214 -1.246
N 2.436 1.266 -0.550
H -2.350 -0.406 -1.081
C 1.471 1.181 -1.650
C 0.811 -1.441 -0.285
C -2.150 -1.068 -0.236
H 0.955 -2.028 0.628
C 0.895 0.685 1.231
C -1.565 0.875 1.459
C 0.176 -0.106 0.105
H -2.151 -2.848 -1.478
C 0.081 0.825 -1.112
H 1.227 2.687 0.485
H 1.513 -0.014 1.800
C -1.526 -2.384 -0.714
H -1.890 1.640 0.751
H -3.112 -1.266 0.242
C -0.233 1.259 2.131
C -1.192 -0.410 0.738

C1CC[C@]23CCNC[C@H]2CC[C@@H]3C1, C12H21N

Frequencies (harmonic, cm-1): 90, 152, 170, 202, 214, 240, 283, 337, 368, 372, 412, 456, 472, 498, 568, 588, 596, 639, 699, 768, 804, 842, 846, 869, 885, 903, 907, 929, 940, 970, 1001, 1008, 1019, 1046, 1050, 1067, 1076, 1087, 1106, 1133, 1157, 1161, 1180, 1204, 1213, 1216, 1240, 1260, 1271, 1281, 1294, 1305, 1317, 1319, 1339, 1349, 1363, 1366, 1373, 1380, 1384, 1391, 1396, 1403, 1422, 1478, 1484, 1487, 1491, 1496, 1499, 1507, 1515, 1515, 1532, 2946, 2983, 3010, 3012, 3024, 3026, 3027, 3032, 3038, 3043, 3044, 3047, 3055, 3058, 3068, 3071, 3076, 3082, 3088, 3102, 3559
Zero-point energy: 199.6 kcal/mol
Entropy at 298.15 K (vibrations below 60 cm^-1 counted as 60): 419.4 J/(mol K)
Rotational constants (GHz): 1.330, 0.713, 0.630

34
C1CC[C@]23CCNC[C@H]2CC[C@@H]3C1
H -1.200 -3.134 -1.945
H 1.612 -0.185 -0.655
C 0.650 2.082 1.526
H -1.254 1.973 0.561
C 0.274 -0.562 1.607
H -2.207 0.220 -0.642
N 1.883 1.307 1.506
C -0.243 1.597 0.387
C 0.355 -1.724 -1.454
C 0.276 2.062 -0.992
C -0.286 0.040 0.319
C -1.875 -1.868 -0.326
H -0.762 0.698 -2.327
H -1.484 -2.537 0.445
H -0.295 2.903 -1.384
C 1.688 -0.081 1.936
H -1.564 -1.486 -2.416
H -0.402 -0.292 2.423
C -1.114 -2.095 -1.626
H 0.892 -1.840 -2.398
H 0.941 0.886 -2.722
C 0.232 0.829 -1.896
H 0.115 2.012 2.485
H 1.313 2.382 -0.882
H -2.930 -2.118 -0.451
H 1.854 -0.206 3.013
H 0.810 -2.431 -0.753
C -1.740 -0.415 0.117
H 2.594 1.750 2.069
H 2.424 -0.705 1.425
H 0.275 -1.652 1.561
C 0.560 -0.306 -0.928
H -2.291 -0.238 1.044
H 0.900 3.133 1.374